Relaxed molecules: calculated positions (Å); atoms in the order of the SMILES, hydrogens last

22
C7H10F2O3
O 0.461 -1.335 1.525
C 0.033 -1.419 0.364
C 0.181 -0.355 -0.590
C 0.813 0.802 -0.242
O 1.309 0.988 0.976
C 0.984 1.967 -1.155
C 0.383 3.249 -0.570
O 1.162 3.794 0.471
C -0.657 -2.696 -0.057
C -1.726 -3.073 0.938
F -2.729 -2.155 0.893
F -2.266 -4.270 0.595
H -0.218 -0.464 -1.585
H 1.108 0.157 1.487
H 0.513 1.738 -2.110
H 2.049 2.136 -1.324
H -0.641 3.054 -0.238
H 0.344 4.006 -1.349
H 1.283 3.109 1.133
H 0.086 -3.493 -0.075
H -1.109 -2.611 -1.043
H -1.366 -3.130 1.961

Bonds of each atom but hydrogen, with their lengths:
O1: C2 1.240
C2: O1 1.240, C3 1.437, C9 1.511
C3: C2 1.437, C4 1.364, H13 1.078
C4: C3 1.364, O5 1.328, C6 1.490
O5: C4 1.328, H14 0.996
C6: C4 1.490, C7 1.532, H15 1.089, H16 1.091
C7: C6 1.532, O8 1.410, H17 1.094, H18 1.087
O8: C7 1.410, H19 0.960
C9: C2 1.511, C10 1.508, H20 1.090, H21 1.088
C10: C9 1.508, F11 1.360, F12 1.357, H22 1.086
F11: C10 1.360
F12: C10 1.357

Double bonds: O1=C2, C3=C4

SMILES: O=C(/C=C(\O)CCO)CC(F)F


24
C6H11N3O4
C 2.146 -3.586 -0.563
C 1.270 -2.732 0.315
O 1.098 -2.971 1.500
N 0.674 -1.670 -0.292
C -0.005 -0.683 0.517
N -1.224 -1.126 1.155
C -0.252 0.530 -0.377
O 0.436 0.754 -1.360
N -1.275 1.311 0.024
C -1.483 2.597 -0.566
C -0.691 3.684 0.130
O 0.026 3.528 1.079
O -0.903 4.874 -0.460
H 1.972 -4.631 -0.323
H 1.968 -3.415 -1.623
H 3.187 -3.358 -0.338
H 0.994 -1.350 -1.193
H 0.663 -0.355 1.319
H -1.827 -1.569 0.471
H -0.978 -1.832 1.838
H -1.728 1.045 0.883
H -2.537 2.868 -0.546
H -1.164 2.565 -1.607
H -0.369 5.520 0.018

Bonds of each atom but hydrogen, with their lengths:
C1: C2 1.506, H14 1.086, H15 1.088, H16 1.089
C2: C1 1.506, O3 1.221, N4 1.361
O3: C2 1.221
N4: C2 1.361, C5 1.446, H17 1.008
C5: N4 1.446, N6 1.445, C7 1.527, H18 1.094
N6: C5 1.445, H19 1.014, H20 1.013
C7: C5 1.527, O8 1.221, N9 1.348
O8: C7 1.221
N9: C7 1.348, C10 1.430, H21 1.007
C10: N9 1.430, C11 1.514, H22 1.088, H23 1.089
C11: C10 1.514, O12 1.200, O13 1.345
O12: C11 1.200
O13: C11 1.345, H24 0.965

Double bonds: C2=O3, C7=O8, C11=O12

SMILES: CC(=O)N[C@H](N)C(=O)NCC(=O)O


23
C8H9F2NO3
C 0.987 2.106 -2.354
C 1.111 1.465 -1.001
O 2.183 1.200 -0.503
C -0.188 1.167 -0.280
C 0.026 0.239 0.899
C -1.151 0.216 1.857
O -1.865 1.133 2.167
N -1.237 -1.071 2.369
C -0.402 -1.981 1.760
O -0.317 -3.152 2.026
C 0.339 -1.244 0.648
C -0.157 -1.830 -0.657
F 0.488 -1.274 -1.715
F -1.483 -1.562 -0.814
H 0.616 1.359 -3.056
H 0.264 2.920 -2.330
H 1.955 2.467 -2.687
H -0.584 2.114 0.095
H -0.924 0.786 -0.985
H 0.862 0.645 1.475
H -1.905 -1.334 3.077
H 1.404 -1.462 0.712
H -0.022 -2.909 -0.699

Bonds of each atom but hydrogen, with their lengths:
C1: C2 1.502, H15 1.090, H16 1.089, H17 1.085
C2: C1 1.502, O3 1.211, C4 1.515
O3: C2 1.211
C4: C2 1.515, C5 1.516, H18 1.093, H19 1.088
C5: C4 1.516, C6 1.518, C11 1.536, H20 1.093
C6: C5 1.518, O7 1.203, N8 1.388
O7: C6 1.203
N8: C6 1.388, C9 1.377, H21 1.008
C9: N8 1.377, O10 1.204, C11 1.526
O10: C9 1.204
C11: C5 1.536, C9 1.526, C12 1.514, H22 1.089
C12: C11 1.514, F13 1.358, F14 1.362, H23 1.088
F13: C12 1.358
F14: C12 1.362

Double bonds: C2=O3, C6=O7, C9=O10

SMILES: CC(=O)C[C@H]1C(=O)NC(=O)[C@H]1C(F)F


24
C6H14BNO2
C 1.970 1.818 -0.646
N 0.740 1.223 -1.154
C 0.271 0.192 -0.559
C 0.830 -0.397 0.705
B 0.336 0.378 1.998
O 0.521 -0.210 3.210
O -0.253 1.607 1.956
C -0.963 -0.449 -1.152
C -2.084 -0.613 -0.127
C -0.609 -1.796 -1.780
H 1.917 2.079 0.415
H 2.178 2.724 -1.208
H 2.813 1.137 -0.778
H 1.922 -0.361 0.698
H 0.556 -1.447 0.808
H 0.203 0.345 3.926
H -0.348 1.941 1.060
H -1.294 0.227 -1.940
H -2.964 -1.042 -0.606
H -2.373 0.341 0.314
H -1.791 -1.287 0.680
H 0.180 -1.685 -2.523
H -0.272 -2.508 -1.026
H -1.484 -2.222 -2.271

Bonds of each atom but hydrogen, with their lengths:
C1: N2 1.458, H11 1.094, H12 1.086, H13 1.092
N2: C1 1.458, C3 1.279
C3: N2 1.279, C4 1.502, C8 1.512
C4: C3 1.502, B5 1.586, H14 1.093, H15 1.090
B5: C4 1.586, O6 1.360, O7 1.363
O6: B5 1.360, H16 0.960
O7: B5 1.363, H17 0.961
C8: C3 1.512, C9 1.528, C10 1.528, H18 1.090
C9: C8 1.528, H19 1.090, H20 1.090, H21 1.092
C10: C8 1.528, H22 1.089, H23 1.090, H24 1.090

Double bond: N2=C3

SMILES: C/N=C(\CB(O)O)C(C)C